Conformers (computed, isolated molecules, atoms numbered as in the SMILES, hydrogens last, machine-learned potential, ±0.1 kcal/mol)

COc1ccc(C[C@H](O)[C@@H](O)[N+](=O)[O-])cc1:

conformer: shape, energy above the lowest (kcal/mol)
1: C1-O2-C3-C4 0°; C5-C6-C7-C8 -102°; C6-C7-C8-O9 -178°; C7-C8-O9-H25 177°; C7-C8-C10-O11 73°; hydrogen bond O9-H···O13 2.22 Å; hydrogen bond O11-H···O9 2.16 Å, 0.00
2: C1-O2-C3-C4 179°; C5-C6-C7-C8 -102°; C6-C7-C8-O9 -177°; C7-C8-O9-H25 -66°; C7-C8-C10-O11 66°; hydrogen bond O11-H···O13 1.93 Å, 0.67
3: C1-O2-C3-C4 179°; C5-C6-C7-C8 69°; C6-C7-C8-O9 -170°; C7-C8-O9-H25 -76°; C7-C8-C10-O11 -72°; hydrogen bond O9-H···O14 2.07 Å, 1.00
4: C1-O2-C3-C4 -179°; C5-C6-C7-C8 84°; C6-C7-C8-O9 -69°; C7-C8-O9-H25 169°; C7-C8-C10-O11 75°; hydrogen bond O11-H···O9 2.13 Å, 1.27
5: C1-O2-C3-C4 180°; C5-C6-C7-C8 77°; C6-C7-C8-O9 180°; C7-C8-O9-H25 58°; C7-C8-C10-O11 66°, 1.54

CP(C)[C@H](O)[C@H](O)CC(F)(F)F:

1: C1-P2-C4-O5 -167°; P2-C4-O5-H20 -176°; P2-C4-C6-O7 -178°; C4-C6-O7-H22 -174°; C4-C6-C8-C9 -169°, 0.00
2: C1-P2-C4-O5 -162°; P2-C4-O5-H20 31°; P2-C4-C6-O7 -61°; C4-C6-O7-H22 -173°; C4-C6-C8-C9 -169°, 1.40
3: C1-P2-C4-O5 39°; P2-C4-O5-H20 -77°; P2-C4-C6-O7 66°; C4-C6-O7-H22 160°; C4-C6-C8-C9 -70°, 1.84
4: C1-P2-C4-O5 -59°; P2-C4-O5-H20 -61°; P2-C4-C6-O7 -56°; C4-C6-O7-H22 51°; C4-C6-C8-C9 -160°, 1.95
5: C1-P2-C4-O5 -151°; P2-C4-O5-H20 -82°; P2-C4-C6-O7 68°; C4-C6-O7-H22 170°; C4-C6-C8-C9 -164°; hydrogen bond O5-H···O7 2.12 Å, 2.51

CP(C)[C@H](O)[C@@H](O)CC(F)(F)F:

1: C1-P2-C4-O5 48°; P2-C4-O5-H20 -167°; P2-C4-C6-O7 174°; C4-C6-O7-H22 -173°; C4-C6-C8-C9 166°; hydrogen bond O5-H···O7 2.09 Å, 0.00
2: C1-P2-C4-O5 -162°; P2-C4-O5-H20 -79°; P2-C4-C6-O7 68°; C4-C6-O7-H22 -59°; C4-C6-C8-C9 85°; hydrogen bond O5-H···O7 2.23 Å, 0.70
3: C1-P2-C4-O5 -59°; P2-C4-O5-H20 -79°; P2-C4-C6-O7 67°; C4-C6-O7-H22 -63°; C4-C6-C8-C9 164°; hydrogen bond O5-H···O7 2.25 Å, 1.38
4: C1-P2-C4-O5 45°; P2-C4-O5-H20 -162°; P2-C4-C6-O7 171°; C4-C6-O7-H22 78°; C4-C6-C8-C9 -57°; hydrogen bond O5-H···O7 2.12 Å, 1.98
5: C1-P2-C4-O5 41°; P2-C4-O5-H20 58°; P2-C4-C6-O7 68°; C4-C6-O7-H22 48°; C4-C6-C8-C9 67°; hydrogen bond O7-H···O5 2.26 Å, 2.33

CP(C)[C@H](O)[C@H](O)CC(F)F:

1: C1-P2-C4-O5 42°; P2-C4-O5-H19 156°; P2-C4-C6-O7 -66°; C4-C6-O7-H21 51°; C4-C6-C8-C9 58°, 0.00
2: C1-P2-C4-O5 -78°; P2-C4-O5-H19 -41°; P2-C4-C6-O7 178°; C4-C6-O7-H21 -41°; C4-C6-C8-C9 -175°; hydrogen bond O7-H···O5 2.21 Å, 0.58
3: C1-P2-C4-O5 44°; P2-C4-O5-H19 52°; P2-C4-C6-O7 67°; C4-C6-O7-H21 53°; C4-C6-C8-C9 -172°, 1.00
4: C1-P2-C4-O5 42°; P2-C4-O5-H19 65°; P2-C4-C6-O7 -60°; C4-C6-O7-H21 52°; C4-C6-C8-C9 -179°, 1.37
5: C1-P2-C4-O5 39°; P2-C4-O5-H19 57°; P2-C4-C6-O7 65°; C4-C6-O7-H21 51°; C4-C6-C8-C9 -70°, 2.72

CP(C)[C@H](O)[C@@H](O)CC(F)F:

1: C1-P2-C4-O5 -60°; P2-C4-O5-H19 -79°; P2-C4-C6-O7 65°; C4-C6-O7-H21 -60°; C4-C6-C8-C9 53°; hydrogen bond O5-H···O7 2.29 Å, 0.00
2: C1-P2-C4-O5 45°; P2-C4-O5-H19 155°; P2-C4-C6-O7 171°; C4-C6-O7-H21 -72°; C4-C6-C8-C9 177°, 0.27
3: C1-P2-C4-O5 39°; P2-C4-O5-H19 -71°; P2-C4-C6-O7 62°; C4-C6-O7-H21 180°; C4-C6-C8-C9 56°, 1.38
4: C1-P2-C4-O5 44°; P2-C4-O5-H19 -172°; P2-C4-C6-O7 176°; C4-C6-O7-H21 -155°; C4-C6-C8-C9 -64°; hydrogen bond O5-H···O7 2.14 Å, 1.72
5: C1-P2-C4-O5 -60°; P2-C4-O5-H19 -82°; P2-C4-C6-O7 67°; C4-C6-O7-H21 -60°; C4-C6-C8-C9 -180°; hydrogen bond O5-H···O7 2.24 Å, 1.76

CP(C)[C@H](O)[C@@H](O)CC1CC1:

1: C1-P2-C4-O5 -158°; P2-C4-O5-H19 -84°; P2-C4-C6-O7 68°; C4-C6-O7-H21 -60°; C4-C6-C8-C9 66°; hydrogen bond O5-H···O7 2.21 Å, 0.00
2: C1-P2-C4-O5 48°; P2-C4-O5-H19 -166°; P2-C4-C6-O7 174°; C4-C6-O7-H21 173°; C4-C6-C8-C9 -179°; hydrogen bond O5-H···O7 2.08 Å, 0.05
3: C1-P2-C4-O5 43°; P2-C4-O5-H19 -82°; P2-C4-C6-O7 73°; C4-C6-O7-H21 161°; C4-C6-C8-C9 -176°; hydrogen bond O5-H···O7 2.21 Å, 0.16
4: C1-P2-C4-O5 -58°; P2-C4-O5-H19 -85°; P2-C4-C6-O7 68°; C4-C6-O7-H21 -60°; C4-C6-C8-C9 65°; hydrogen bond O5-H···O7 2.20 Å, 0.31
5: C1-P2-C4-O5 50°; P2-C4-O5-H19 -167°; P2-C4-C6-O7 176°; C4-C6-O7-H21 -166°; C4-C6-C8-C9 -176°; hydrogen bond O5-H···O7 2.09 Å, 0.48